# Calculated geometry (gas phase, Å, at the energy minimum)

25
C12H9NO3
C 2.069 -0.840 -0.386
O -2.789 2.479 -0.325
H -3.158 1.630 -3.066
C 1.102 1.465 -0.052
H -2.713 0.033 -2.451
C 0.684 -1.823 1.815
H 1.585 1.626 -1.018
C 1.237 0.010 0.338
C 0.544 -0.496 1.439
N 1.774 -5.152 1.769
C 1.524 -2.665 1.081
H 0.149 -2.213 2.668
O -0.956 3.639 1.552
C 1.664 -4.041 1.461
H 2.861 -2.829 -0.588
H -0.115 0.154 1.999
C -0.315 1.929 -0.117
H -4.180 0.859 -1.851
H 2.603 -0.458 -1.246
C -3.156 0.987 -2.187
C -2.370 1.660 -1.111
O -1.084 1.293 -1.093
C 2.218 -2.171 -0.022
C -0.806 2.837 0.720
H 1.628 2.089 0.673
SMILES: CC(=O)OC(=C=O)Cc1ccc(C#N)cc1

43
C13H20BrN5O3S
H -4.120 -1.906 0.548
C -2.686 -1.311 -0.861
N -2.642 0.359 -2.595
Br 0.382 0.491 -3.349
N 5.407 0.254 0.971
C -1.805 -0.227 -1.469
H 2.960 0.118 0.042
C 4.186 0.079 1.807
C 1.807 -0.818 1.675
H -1.443 0.300 0.617
S 0.123 -1.968 -1.557
N -0.640 1.799 -0.599
H -1.677 3.610 -0.644
C 0.320 -0.556 -0.338
H -3.466 -0.196 0.766
H 1.951 -1.194 2.678
H -2.749 -1.633 -3.376
O 6.366 -0.430 1.295
H -2.160 1.200 -2.911
H -0.132 -1.457 3.478
H -2.733 -2.262 -1.374
O 5.351 1.022 0.030
H 0.472 3.386 0.143
H 0.383 -2.959 3.073
C -3.454 -1.124 0.211
N -0.338 -2.268 2.903
C -0.948 0.399 -0.359
C -0.863 -0.825 -2.509
H 0.163 2.124 1.351
C 0.654 -1.097 1.023
H -1.901 -0.516 -4.483
H 1.154 0.014 -0.730
C 0.392 2.311 0.291
H 4.441 -0.435 2.723
O 3.329 1.163 1.844
H -2.187 2.528 0.668
H -2.671 2.191 -1.003
H -1.223 -1.903 1.120
C 2.906 -0.035 1.112
N -0.314 -1.909 1.553
C -2.097 -0.768 -3.447
H 1.363 1.880 0.067
C -1.860 2.570 -0.384
SMILES: C=C[C@]12NC[C@]1(Br)S[C@H](/C(=C\[C@H]1O[C@@H]1[N+](=O)[O-])NN)[C@H]2N(C)C

43
C13H20BrN5O3S
N 0.543 -3.518 -0.096
H -1.959 -2.804 -0.674
C -2.187 0.519 -0.670
C 1.082 1.804 -0.627
H -0.610 0.290 1.750
H 2.646 -3.934 0.443
H 1.100 1.001 -1.349
H -1.785 0.726 -1.672
C 1.727 -3.524 0.845
O 0.806 4.321 -0.839
H 0.494 1.956 2.584
H 2.474 3.156 1.486
C 1.623 -1.981 0.909
C 0.688 1.515 0.625
N -0.627 3.249 -2.481
C 0.691 3.840 -2.126
H 0.906 -3.330 -1.026
N 0.643 2.398 1.692
H -3.274 0.531 -0.731
S 1.613 -0.631 2.066
N -1.759 -0.777 -0.161
N 1.564 3.455 1.823
H -1.895 -3.855 2.830
H 1.248 4.228 1.256
H -1.048 -4.557 1.332
C 1.527 3.104 -1.174
H -1.809 -1.712 -2.073
C 0.161 -2.199 0.537
H -3.312 -1.765 -1.133
H 1.445 -4.001 1.778
Br 2.734 -1.421 -0.685
H 2.594 3.274 -1.276
H -0.939 -1.697 2.399
C -2.228 -1.823 -1.060
H -1.876 1.323 -0.007
C -0.708 -2.521 1.740
C -1.243 -3.715 1.980
C -0.315 -0.860 -0.038
H 0.180 -0.678 -1.000
C 0.214 0.147 1.048
O -1.567 3.412 -1.732
H 1.071 4.423 -2.954
O -0.634 2.631 -3.537
SMILES: C=C[C@]12NC[C@]1(Br)S[C@@H](/C(=C/[C@@H]1O[C@@H]1[N+](=O)[O-])NN)[C@@H]2N(C)C

43
C13H20BrN5O3S
H 0.293 1.734 -2.573
H 0.942 -1.669 2.333
H -4.200 1.743 -2.818
S -1.208 -1.789 1.116
N -2.525 -1.595 -1.784
H 0.113 -2.208 -0.831
H -0.359 0.818 1.447
H -1.432 2.027 0.727
H 1.853 0.036 -1.150
C 3.056 -1.218 2.296
C -2.890 0.822 -1.462
C -2.621 -1.056 0.275
C -0.572 -0.172 -1.012
C -3.645 0.853 -2.558
N 2.671 1.242 2.581
H 4.558 0.351 2.912
H -2.842 1.684 -0.810
H -0.246 -0.319 -2.047
H 0.661 2.926 -1.318
C -2.099 -0.372 -1.029
O 1.671 1.422 3.239
C -3.386 -2.013 -0.641
H -1.741 -2.233 -1.861
C 1.403 -1.108 0.380
C 1.725 -1.350 1.660
H -3.716 -0.011 -3.202
H -3.351 -3.067 -0.379
H -4.411 -1.687 -0.809
H 0.282 2.394 0.996
N 2.267 -0.750 -0.659
N -0.030 1.108 -0.604
N 3.610 -0.492 -0.276
C 3.521 0.051 2.846
H 3.826 -1.936 2.050
O 3.014 -0.888 3.716
H -1.018 2.612 -1.776
C -0.039 2.147 -1.619
C -0.417 1.611 0.705
O 3.072 1.956 1.664
C 0.011 -1.347 -0.168
H 4.190 -0.681 -1.081
H 3.719 0.485 -0.018
Br -3.711 -0.062 1.542
SMILES: C=C[C@]12NC[C@@]1(Br)S[C@H](/C(=C/[C@@H]1O[C@@H]1[N+](=O)[O-])NN)[C@@H]2N(C)C

22
C5H13N3O
H -0.044 -1.860 1.928
N -0.640 1.486 0.852
N 0.692 1.860 -1.832
O 2.125 0.203 -2.432
H 0.679 0.393 2.144
H -2.169 -1.360 -0.004
C 0.551 0.662 1.089
H -0.861 -0.044 -1.275
C 0.161 -0.412 -1.199
C 1.099 0.563 -1.882
N -1.771 -1.301 0.925
H -0.199 -2.647 0.362
H 1.552 -1.032 0.294
H -2.299 -1.946 1.496
C 0.534 -0.633 0.272
C -0.359 -1.704 0.895
H 1.425 1.248 0.801
H 0.007 2.103 -1.126
H 1.355 2.551 -2.133
H -0.623 2.290 1.466
H -1.457 0.937 1.094
H 0.241 -1.358 -1.733
SMILES: NCC(CN)CC(N)=O

42
C12H19N7O4
O -1.039 -1.478 2.681
N -1.186 -3.088 -0.018
C 1.653 -0.074 1.134
C -0.791 -0.685 0.475
H -1.396 1.919 -3.732
C 0.591 -1.190 0.961
N -1.772 3.296 0.593
C 0.329 -1.640 2.424
C 1.508 0.329 2.596
C 1.630 1.030 -1.059
H 1.208 1.956 0.691
H 0.516 -3.873 -0.959
C -1.402 -1.724 -0.472
N 1.147 -2.277 0.175
H 0.314 1.621 -4.105
N -0.050 2.398 -2.219
H 0.404 -4.152 0.774
H 1.963 2.371 -2.679
H -2.638 -0.721 1.666
C 0.241 -3.412 -0.010
H 0.732 1.099 2.706
O 1.859 -0.003 -1.673
H -0.950 -1.624 -1.461
N -2.267 2.353 -1.373
N -0.688 3.193 -0.041
H -2.472 -1.542 -0.587
H -0.564 0.510 -3.041
N 1.535 1.093 0.286
H 1.557 3.203 -1.168
H 0.581 -2.676 2.629
H -1.557 -3.183 0.918
H 2.622 -0.542 0.963
H 2.431 0.701 3.033
C 1.342 2.337 -1.789
H -1.462 0.494 2.185
C -0.451 1.555 -3.338
H 1.433 -1.895 -0.719
O -2.782 2.804 -0.179
O 1.147 -0.858 3.267
H -0.712 0.270 -0.043
C -0.990 2.619 -1.267
C -1.574 -0.514 1.774
SMILES: CN(CC(=O)N[C@H]1CO[C@H]2OC[C@@H]3CNCN[C@@]321)c1nnon1